Calculated conformers (isolated molecules, atoms numbered as in the SMILES, hydrogens last, ±0.1 kcal/mol):

O=C(CCO)O/N=C\CF

conformer: shape | ΔE (kcal/mol)
1: O1-C2-C3-C4 1°; C2-C3-C4-O5 -63°; C3-C4-O5-H15 68°; O1-C2-O6-N7 -180°; C2-O6-N7-C8 -178°; hydrogen bond O5-H···O1 2.19 Å | 0.00
2: O1-C2-C3-C4 3°; C2-C3-C4-O5 -63°; C3-C4-O5-H15 68°; O1-C2-O6-N7 0°; C2-O6-N7-C8 176°; hydrogen bond O5-H···O1 2.21 Å | 0.56
3: O1-C2-C3-C4 9°; C2-C3-C4-O5 -64°; C3-C4-O5-H15 66°; O1-C2-O6-N7 2°; C2-O6-N7-C8 -178°; hydrogen bond O5-H···O1 2.18 Å | 3.33

C#C[C@H](c1ccccn1)[C@H]1CO[C@@]1(/C=N/O)N(O)C(F)F

1: C2-C3-C4-C5 -38°; C2-C3-C10-C11 -167°; O12-C13-C14-N15 -104°; C14-N15-O16-H32 179°; O12-C13-N17-O18 -162° | 0.00
2: C2-C3-C4-C5 -9°; C2-C3-C10-C11 -38°; O12-C13-C14-N15 -103°; C14-N15-O16-H32 178°; O12-C13-N17-O18 -155° | 1.03
3: C2-C3-C4-C5 113°; C2-C3-C10-C11 -53°; O12-C13-C14-N15 -102°; C14-N15-O16-H32 179°; O12-C13-N17-O18 -162°; hydrogen bond O18-H···N9 1.80 Å | 1.55
4: C2-C3-C4-C5 129°; C2-C3-C10-C11 -51°; O12-C13-C14-N15 -104°; C14-N15-O16-H32 180°; O12-C13-N17-O18 -162°; hydrogen bond O18-H···N9 1.82 Å | 1.60
5: C2-C3-C4-C5 -40°; C2-C3-C10-C11 79°; O12-C13-C14-N15 -123°; C14-N15-O16-H32 180°; O12-C13-N17-O18 173°; hydrogen bond O18-H···N9 1.77 Å | 2.06

C#C[C@H](c1ccccn1)[C@H]1CO[C@@]1(/C=N\O)N(O)C(F)F

1: C2-C3-C4-C5 -40°; C2-C3-C10-C11 -170°; O12-C13-C14-N15 -56°; C14-N15-O16-H32 179°; O12-C13-N17-O18 -167° | 0.00
2: C2-C3-C4-C5 -49°; C2-C3-C10-C11 123°; O12-C13-C14-N15 -152°; C14-N15-O16-H32 177°; O12-C13-N17-O18 48°; hydrogen bond O18-H···N9 1.94 Å | 0.90
3: C2-C3-C4-C5 63°; C2-C3-C10-C11 -177°; O12-C13-C14-N15 -152°; C14-N15-O16-H32 178°; O12-C13-N17-O18 36°; hydrogen bond O18-H···O12 2.00 Å | 1.85
4: C2-C3-C4-C5 -41°; C2-C3-C10-C11 75°; O12-C13-C14-N15 -49°; C14-N15-O16-H32 180°; O12-C13-N17-O18 176°; hydrogen bond O18-H···N9 1.79 Å | 2.00
5: C2-C3-C4-C5 47°; C2-C3-C10-C11 -165°; O12-C13-C14-N15 -146°; C14-N15-O16-H32 178°; O12-C13-N17-O18 -158° | 2.70

C#C[C@H](c1ccccn1)[C@@H]1CO[C@]1(/C=N\O)N(O)C(F)F

1: C2-C3-C4-C5 -37°; C2-C3-C10-C11 -54°; O12-C13-C14-N15 142°; C14-N15-O16-H32 180°; O12-C13-N17-O18 165°; hydrogen bond O18-H···N9 1.83 Å | 0.00
2: C2-C3-C4-C5 -51°; C2-C3-C10-C11 -46°; O12-C13-C14-N15 149°; C14-N15-O16-H32 178°; O12-C13-N17-O18 60° | 5.68
3: C2-C3-C4-C5 142°; C2-C3-C10-C11 174°; O12-C13-C14-N15 36°; C14-N15-O16-H32 -19°; O12-C13-N17-O18 178°; hydrogen bond O16-H···O12 1.82 Å; hydrogen bond O18-H···N9 1.79 Å | 5.91
4: C2-C3-C4-C5 63°; C2-C3-C10-C11 -63°; O12-C13-C14-N15 -21°; C14-N15-O16-H32 -178°; O12-C13-N17-O18 -33°; hydrogen bond O18-H···O12 2.03 Å | 7.23

CC#CCC(=O)NCC(N)=O

1: C3-C4-C5-O6 179°; C4-C5-N7-C8 -179°; C5-N7-C8-C9 -82°; N7-C8-C9-N10 68°; C8-C9-N10-H20 -176°; hydrogen bond N10-H···O6 2.04 Å | 0.00
2: C3-C4-C5-O6 178°; C4-C5-N7-C8 -178°; C5-N7-C8-C9 -83°; N7-C8-C9-N10 67°; C8-C9-N10-H20 -4°; hydrogen bond N10-H···O6 2.03 Å | 0.01
3: C3-C4-C5-O6 -179°; C4-C5-N7-C8 178°; C5-N7-C8-C9 83°; N7-C8-C9-N10 -65°; C8-C9-N10-H20 178°; hydrogen bond N10-H···O6 2.03 Å | 0.01
4: C3-C4-C5-O6 179°; C4-C5-N7-C8 -179°; C5-N7-C8-C9 -83°; N7-C8-C9-N10 70°; C8-C9-N10-H20 -174°; hydrogen bond N10-H···O6 2.04 Å | 0.03
5: C3-C4-C5-O6 180°; C4-C5-N7-C8 180°; C5-N7-C8-C9 -178°; N7-C8-C9-N10 178°; C8-C9-N10-H20 -177° | 1.29